# Bond lengths and angles (calculated, isolated molecules, atoms numbered as in the SMILES, hydrogens last)

## C#Cc1c[nH]c2cc(N(C)C)ccc12

bond: length (Å)
C1#C2: 1.208
C2-C3: 1.418
C3:C4: 1.372
C4:N5: 1.375
N5:C6: 1.376
C6:C7: 1.395
C7:C8: 1.396
C8-N9: 1.396
N9-C10: 1.451
N9-C11: 1.446
C8:C12: 1.421
C12:C13: 1.379
C13:C14: 1.397
C14:C3: 1.440
C14:C6: 1.403

angle: value (degrees)
C1-C2-C3: 177.8
C2-C3-C4: 127.0
C2-C3-C14: 126.5
C4-C3-C14: 106.6
C3-C4-N5: 109.3
C4-N5-C6: 109.6
N5-C6-C7: 129.5
N5-C6-C14: 107.3
C7-C6-C14: 123.2
C6-C7-C8: 118.0
C7-C8-N9: 121.1
C7-C8-C12: 119.0
N9-C8-C12: 119.9
C8-N9-C10: 117.3

## N#Cc1cccc([C@@H]2CO2)c1

bond: length (Å)
N1#C2: 1.158
C2-C3: 1.435
C3:C4: 1.395
C4:C5: 1.389
C5:C6: 1.389
C6:C7: 1.394
C7-C8: 1.484
C8-C9: 1.467
C9-O10: 1.427
C7:C11: 1.390
C11:C3: 1.396
O10-C8: 1.426

angle: value (degrees)
N1-C2-C3: 179.7
C2-C3-C4: 120.0
C2-C3-C11: 119.5
C4-C3-C11: 120.5
C3-C4-C5: 119.2
C4-C5-C6: 120.4
C5-C6-C7: 120.4
C6-C7-C8: 120.8
C6-C7-C11: 119.5
C8-C7-C11: 119.6
C7-C8-C9: 121.1
C7-C8-O10: 116.7
C9-C8-O10: 59.1
C8-C9-O10: 59.0

## CO[C@@H]1S[C@@H]([N+](=O)[O-])[C@@H]2[C@@H]3[C@H](CS)C[C@H](C)C[C@@]3(CO)CC[C@H]2S1

bond: length (Å)
C1-O2: 1.424
O2-C3: 1.382
C3-S4: 1.840
S4-C5: 1.804
C5-N6: 1.522
N6=O7: 1.221
N6-O8: 1.221
C5-C9: 1.531
C9-C10: 1.549
C10-C11: 1.542
C11-C12: 1.536
C12-S13: 1.817
C11-C14: 1.547
C14-C15: 1.540
C15-C16: 1.522
C15-C17: 1.525
C17-C18: 1.545
C18-C19: 1.536
C19-O20: 1.419
C18-C21: 1.549
C21-C22: 1.537
C22-C23: 1.522
C23-S24: 1.815
S24-C3: 1.836
C23-C9: 1.542
C18-C10: 1.544

angle: value (degrees)
C1-O2-C3: 116.2
O2-C3-S4: 110.7
O2-C3-S24: 111.1
S4-C3-S24: 112.0
C3-S4-C5: 99.2
S4-C5-N6: 107.1
S4-C5-C9: 115.5
N6-C5-C9: 110.5
C5-N6-O7: 116.7
C5-N6-O8: 118.0
O7-N6-O8: 125.2
C5-C9-C10: 117.1
C5-C9-C23: 110.6
C10-C9-C23: 110.1

## CO[C@@H]1S[C@@H]([N+](=O)[O-])[C@H]2[C@@H]3[C@@H](CS)C[C@@H](C)C[C@@]3(CO)CC[C@H]2S1

bond: length (Å)
C1-O2: 1.422
O2-C3: 1.397
C3-S4: 1.829
S4-C5: 1.810
C5-N6: 1.520
N6=O7: 1.221
N6-O8: 1.217
C5-C9: 1.530
C9-C10: 1.555
C10-C11: 1.552
C11-C12: 1.536
C12-S13: 1.815
C11-C14: 1.536
C14-C15: 1.517
C15-C16: 1.522
C15-C17: 1.518
C17-C18: 1.531
C18-C19: 1.543
C19-O20: 1.420
C18-C21: 1.532
C21-C22: 1.518
C22-C23: 1.522
C23-S24: 1.821
S24-C3: 1.794
C23-C9: 1.548
C18-C10: 1.568

angle: value (degrees)
C1-O2-C3: 113.3
O2-C3-S4: 112.8
O2-C3-S24: 109.5
S4-C3-S24: 113.3
C3-S4-C5: 95.4
S4-C5-N6: 109.7
S4-C5-C9: 117.6
N6-C5-C9: 113.4
C5-N6-O7: 116.8
C5-N6-O8: 118.1
O7-N6-O8: 125.0
C5-C9-C10: 122.0
C5-C9-C23: 105.3
C10-C9-C23: 111.4

## CO[C@@H]1S[C@@H]([N+](=O)[O-])[C@H]2[C@H]3[C@@H](CS)C[C@H](C)C[C@@]3(CO)CC[C@H]2S1

bond: length (Å)
C1-O2: 1.421
O2-C3: 1.399
C3-S4: 1.806
S4-C5: 1.809
C5-N6: 1.507
N6=O7: 1.219
N6-O8: 1.220
C5-C9: 1.530
C9-C10: 1.556
C10-C11: 1.547
C11-C12: 1.530
C12-S13: 1.817
C11-C14: 1.534
C14-C15: 1.549
C15-C16: 1.528
C15-C17: 1.535
C17-C18: 1.541
C18-C19: 1.541
C19-O20: 1.419
C18-C21: 1.536
C21-C22: 1.522
C22-C23: 1.528
C23-S24: 1.818
S24-C3: 1.816
C23-C9: 1.541
C18-C10: 1.551

angle: value (degrees)
C1-O2-C3: 113.2
O2-C3-S4: 108.5
O2-C3-S24: 113.6
S4-C3-S24: 113.3
C3-S4-C5: 95.2
S4-C5-N6: 108.2
S4-C5-C9: 118.1
N6-C5-C9: 109.3
C5-N6-O7: 118.7
C5-N6-O8: 115.7
O7-N6-O8: 125.6
C5-C9-C10: 116.5
C5-C9-C23: 109.6
C10-C9-C23: 119.7

## Br[C@@]1(Sc2ccccc2)CCCSCC1

bond: length (Å)
Br1-C2: 1.986
C2-S3: 1.823
S3-C4: 1.769
C4:C5: 1.396
C5:C6: 1.390
C6:C7: 1.391
C7:C8: 1.391
C8:C9: 1.390
C2-C10: 1.535
C10-C11: 1.527
C11-C12: 1.528
C12-S13: 1.805
S13-C14: 1.807
C14-C15: 1.521
C15-C2: 1.525
C9:C4: 1.395

angle: value (degrees)
Br1-C2-S3: 109.4
Br1-C2-C10: 110.3
Br1-C2-C15: 108.6
S3-C2-C10: 103.1
S3-C2-C15: 110.4
C10-C2-C15: 114.9
C2-S3-C4: 104.2
S3-C4-C5: 120.0
S3-C4-C9: 120.1
C5-C4-C9: 119.8
C4-C5-C6: 120.0
C5-C6-C7: 120.0
C6-C7-C8: 120.0
C7-C8-C9: 120.2